Calculated positions (Å), a relaxed molecule. Atoms in the order of the SMILES, hydrogens last

# CC(=O)/C=C/[C@H](C=O)[C@@H]1CO1

Bonds of each atom but hydrogen, with their lengths:
C1: C2 1.51, H12 1.08, H13 1.08, H14 1.09
C2: C1 1.51, O3 1.22, C4 1.48
O3: C2 1.22
C4: C2 1.48, C5 1.34, H15 1.08
C5: C4 1.34, C6 1.49, H16 1.08
C6: C5 1.49, C7 1.52, C9 1.52, H17 1.09
C7: C6 1.52, O8 1.20, H18 1.10
O8: C7 1.20
C9: C6 1.52, C10 1.46, O11 1.42, H19 1.09
C10: C9 1.46, O11 1.43, H20 1.09, H21 1.08
O11: C9 1.42, C10 1.43

21
CC(=O)/C=C/[C@H](C=O)[C@@H]1CO1
C -1.70 1.94 -2.02
C -0.32 2.25 -1.50
O 0.20 3.34 -1.67
C 0.43 1.21 -0.76
C -0.05 -0.01 -0.48
C 0.72 -1.04 0.28
C 0.72 -2.39 -0.42
O 0.11 -2.62 -1.43
C 0.14 -1.24 1.67
C 0.71 -0.57 2.83
O 0.97 -1.95 2.58
H -2.07 2.81 -2.55
H -1.67 1.08 -2.68
H -2.37 1.70 -1.19
H 1.42 1.50 -0.44
H -1.04 -0.30 -0.81
H 1.76 -0.73 0.41
H 1.31 -3.17 0.09
H -0.91 -1.53 1.71
H 1.56 0.09 2.68
H 0.09 -0.37 3.69